Tautomers (calculated, gas phase, 298.15 K, ±0.5 kcal/mol)

tautomer A,tautomer B,ΔH (A to B) (kcal/mol),ΔG (A to B) (kcal/mol),B at equilibrium (%)
CC(=O)C=C(O)CC(C)C,CC(=O)CC(=O)CC(C)C,3.4,3.0,<1
CC(=O)CC(O)=CC(C)C,CC(=O)CC(=O)CC(C)C,-9.2,-9.4,>99
C=C(O)CC(O)=CC(C)C,CC(=O)CC(=O)CC(C)C,-22.1,-22.7,>99
CC(O)=CC(O)=CC(C)C,CC(=O)CC(=O)CC(C)C,-14.9,-15.3,>99
CC(O)=CC(=O)CC(F)(F)F,CC(=O)CC(=O)CC(F)(F)F,3.3,2.4,2
CC(=O)CC(O)=CC(F)(F)F,CC(=O)CC(=O)CC(F)(F)F,-8.3,-8.8,>99
C=C(O)CC(O)=CC(F)(F)F,CC(=O)CC(=O)CC(F)(F)F,-20.6,-21.6,>99
C=C(O)CC(=O)CC(F)(F)F,CC(=O)CC(=O)CC(F)(F)F,-12.1,-12.9,>99
C=C(O)CC(=O)C=C[NH+]=[N-],CC(=O)CC(=O)CC=[N+]=[N-],-39.9,-41.6,>99
CC(=O)CC(O)=CC=[N+]=[N-],CC(=O)CC(=O)CC=[N+]=[N-],-2.1,-2.9,>99
C=C(O)CC(O)=CC=[N+]=[N-],CC(=O)CC(=O)CC=[N+]=[N-],-15.5,-16.5,>99
CC(O)=CC(=O)CC=[N+]=[N-],CC(=O)CC(=O)CC=[N+]=[N-],3.5,2.3,2
C=C(O)CC(O)=CCN,CC(=O)CC(=O)CCN,-16.6,-17.7,>99
C=C(O)C=C(O)CCN,CC(=O)CC(=O)CCN,-13.7,-15.1,>99
CC(=O)C=C(O)CCN,CC(=O)CC(=O)CCN,2.3,2.3,2
CC(O)=CC(O)=CCN,CC(=O)CC(=O)CCN,-9.1,-10.2,>99
CC(=O)CC(O)=CCO,CC(=O)CC(=O)CCO,-10.5,-9.5,>99
C=C(O)CC(=O)CCO,CC(=O)CC(=O)CCO,-11.3,-10.9,>99
C=C(O)CC(O)=CCO,CC(=O)CC(=O)CCO,-20.8,-20.3,>99
C=C(O)C=C(O)CCO,CC(=O)CC(=O)CCO,-16.0,-16.1,>99
C=C(O)CC(O)=CN=C(C)O,CC(=O)CC(=O)CNC(C)=O,-28.4,-29.3,>99
C=C(O)CC(=O)CN=C(C)O,CC(=O)CC(=O)CNC(C)=O,-25.0,-25.8,>99
CC(=O)C=C(O)CNC(C)=O,CC(=O)CC(=O)CNC(C)=O,1.5,0.9,17
C=C(O)CC(O)=CNC(C)=O,CC(=O)CC(=O)CNC(C)=O,-16.1,-17.8,>99